## Bond dissociation enthalpies, calculated (isolated molecules, 298.15 K, some bonds left out, machine-learned potential, ±2 kJ/mol)

### OCC1=CC(c2ccccc2)C1

| bond | radicals formed | bond dissociation enthalpy (kJ/mol) |
| --- | --- | --- |
| C-H | OCC1=CC(c2cc[c]cc2)C1 + hydrogen atom, [H] | 472.2 |
| C-H | OCC1=CC(c2[c]cccc2)C1 + hydrogen atom, [H] | 471.9 |
| C-H | OCC1=CC(c2c[c]ccc2)C1 + hydrogen atom, [H] | 470.3 |
| C-H | OCC1=[C]C(c2ccccc2)C1 + hydrogen atom, [H] | 467.7 |
| O-H | [O]CC1=CC(c2ccccc2)C1 + hydrogen atom, [H] | 443.2 |
| C-C | [CH2]O + [C]1=CC(c2ccccc2)C1 | 418.8 |
| C-C | OCC1=C[CH]C1 + phenyl radical, [c]1ccccc1 | 396.5 |
| C-H | OCC1=CC(c2ccccc2)[CH]1 + hydrogen atom, [H] | 384.7 |
| C-H | OCC1=C[C](c2ccccc2)C1 + hydrogen atom, [H] | 339.5 |
| C-H | O[CH]C1=CC(c2ccccc2)C1 + hydrogen atom, [H] | 334.9 |
| C-O | hydroxyl radical, [OH] + [CH2]C1=CC(c2ccccc2)C1 | 328.6 |

### Cc1ccc(CCC(Cl)C(F)(F)F)cc1

| bond | radicals formed | bond dissociation enthalpy (kJ/mol) |
| --- | --- | --- |
| C-F | Cc1ccc(CCC(Cl)[C](F)F)cc1 + fluorine atom, [F] | 523.7 |
| C-H | Cc1[c]cc(CCC(Cl)C(F)(F)F)cc1 + hydrogen atom, [H] | 471.2 |
| C-H | Cc1c[c]c(CCC(Cl)C(F)(F)F)cc1 + hydrogen atom, [H] | 469.9 |
| C-C | Cc1cc[c]cc1 + [CH2]CC(Cl)C(F)(F)F | 438.1 |
| C-C | methyl radical, [CH3] + FC(F)(F)C(Cl)CCc1cc[c]cc1 | 433.5 |
| C-H | Cc1ccc(C[CH]C(Cl)C(F)(F)F)cc1 + hydrogen atom, [H] | 415.4 |
| C-H | Cc1ccc(CC[C](Cl)C(F)(F)F)cc1 + hydrogen atom, [H] | 412.2 |
| C-C | Cc1ccc(CC[CH]Cl)cc1 + F[C](F)F | 398.8 |
| C-C | [CH2]Cc1ccc(C)cc1 + FC(F)(F)[CH]Cl | 385.0 |
| C-H | Cc1ccc([CH]CC(Cl)C(F)(F)F)cc1 + hydrogen atom, [H] | 375.8 |
| C-H | [CH2]c1ccc(CCC(Cl)C(F)(F)F)cc1 + hydrogen atom, [H] | 374.8 |
| C-Cl | Cc1ccc(CC[CH]C(F)(F)F)cc1 + chlorine atom, [Cl] | 348.9 |
| C-C | [CH2]c1ccc(C)cc1 + [CH2]C(Cl)C(F)(F)F | 332.3 |

### NC(C(=O)O)C(=O)OCF

| bond | radicals formed | bond dissociation enthalpy (kJ/mol) |
| --- | --- | --- |
| C-F | [CH2]OC(=O)C(N)C(=O)O + fluorine atom, [F] | 482.1 |
| O-H | NC(C([O])=O)C(=O)OCF + hydrogen atom, [H] | 472.0 |
| C-O | NC([C]=O)C(=O)OCF + hydroxyl radical, [OH] | 463.6 |
| N-H | [NH]C(C(=O)O)C(=O)OCF + hydrogen atom, [H] | 434.2 |
| C-H | NC(C(=O)O)C(=O)O[CH]F + hydrogen atom, [H] | 428.7 |
| C-O | NC(C([O])=O)C(=O)O + [CH2]F | 398.3 |
| C-O | NC([C]=O)C(=O)O + [O]CF | 395.8 |
| C-N | amino radical, [NH2] + O=C(O)[CH]C(=O)OCF | 334.7 |
| C-H | N[C](C(=O)O)C(=O)OCF + hydrogen atom, [H] | 316.2 |
| C-C | N[CH]C(=O)O + O=[C]OCF | 297.2 |
| C-C | N[CH]C(=O)OCF + O=[C]O | 291.0 |

### alanine, CC(N)C(=O)O

| bond | radicals formed | bond dissociation enthalpy (kJ/mol) |
| --- | --- | --- |
| C-O | CC(N)[C]=O + hydroxyl radical, [OH] | 453.7 |
| C-H | [CH2]C(N)C(=O)O + hydrogen atom, [H] | 428.6 |
| N-H | CC([NH])C(=O)O + hydrogen atom, [H] | 424.5 |
| C-C | C[CH]N + O=[C]O | 357.8 |
| C-N | C[CH]C(=O)O + amino radical, [NH2] | 332.9 |
| C-H | C[C](N)C(=O)O + hydrogen atom, [H] | 328.1 |
| C-C | methyl radical, [CH3] + N[CH]C(=O)O | 295.3 |

### O=C(CCl)OCc1ccccc1

| bond | radicals formed | bond dissociation enthalpy (kJ/mol) |
| --- | --- | --- |
| C-H | O=C(CCl)OCc1cc[c]cc1 + hydrogen atom, [H] | 472.2 |
| C-H | O=C(CCl)OCc1[c]cccc1 + hydrogen atom, [H] | 472.2 |
| C-H | O=C(CCl)OCc1c[c]ccc1 + hydrogen atom, [H] | 472.1 |
| C-C | [CH2]OC(=O)CCl + phenyl radical, [c]1ccccc1 | 428.5 |
| C-O | O=[C]CCl + [O]Cc1ccccc1 | 412.4 |
| C-H | O=C([CH]Cl)OCc1ccccc1 + hydrogen atom, [H] | 383.5 |
| C-C | O=[C]OCc1ccccc1 + [CH2]Cl | 366.2 |
| C-H | O=C(CCl)O[CH]c1ccccc1 + hydrogen atom, [H] | 364.5 |
| C-O | [O]C(=O)CCl + benzyl radical, [CH2]c1ccccc1 | 324.2 |
| C-Cl | [CH2]C(=O)OCc1ccccc1 + chlorine atom, [Cl] | 320.1 |

### O=C(CC(O)OC(F)(F)F)CC1CO1

| bond | radicals formed | bond dissociation enthalpy (kJ/mol) |
| --- | --- | --- |
| C-F | O=C(CC(O)O[C](F)F)CC1CO1 + fluorine atom, [F] | 533.0 |
| O-H | [O]C(CC(=O)CC1CO1)OC(F)(F)F + hydrogen atom, [H] | 453.4 |
| C-O | [O]C(O)CC(=O)CC1CO1 + F[C](F)F | 436.8 |
| C-H | O=C(CC(O)OC(F)(F)F)CC1[CH]O1 + hydrogen atom, [H] | 435.7 |
| C-O | O=C(C[CH]OC(F)(F)F)CC1CO1 + hydroxyl radical, [OH] | 429.2 |
| C-H | O=C(C[C]1CO1)CC(O)OC(F)(F)F + hydrogen atom, [H] | 425.9 |
| C-O | O=C(C[CH]O)CC1CO1 + [O]C(F)(F)F | 420.5 |
| C-H | O=C(C[C](O)OC(F)(F)F)CC1CO1 + hydrogen atom, [H] | 419.0 |
| C-H | O=C([CH]C(O)OC(F)(F)F)CC1CO1 + hydrogen atom, [H] | 401.3 |
| C-H | O=C([CH]C1CO1)CC(O)OC(F)(F)F + hydrogen atom, [H] | 380.3 |
| C-C | [CH2]C(=O)CC(O)OC(F)(F)F + [CH]1CO1 | 376.4 |
| C-C | O=[C]CC1CO1 + [CH2]C(O)OC(F)(F)F | 365.8 |
| C-C | [CH2]C(=O)CC1CO1 + O[CH]OC(F)(F)F | 363.2 |
| C-C | O=[C]CC(O)OC(F)(F)F + [CH2]C1CO1 | 351.1 |

### CSc1cnco1

| bond | radicals formed | bond dissociation enthalpy (kJ/mol) |
| --- | --- | --- |
| C-H | CSc1[c]nco1 + hydrogen atom, [H] | 500.1 |
| C-H | CSc1cn[c]o1 + hydrogen atom, [H] | 488.6 |
| C-H | [CH2]Sc1cnco1 + hydrogen atom, [H] | 397.6 |
| C-S | C[S] + [c]1cnco1 | 392.7 |
| C-S | methyl radical, [CH3] + [S]c1cnco1 | 254.4 |

### CC(=O)c1ccc(C(C)(C)C)nc1

| bond | radicals formed | bond dissociation enthalpy (kJ/mol) |
| --- | --- | --- |
| C-H | CC(=O)c1c[c]c(C(C)(C)C)nc1 + hydrogen atom, [H] | 465.1 |
| C-H | CC(=O)c1[c]cc(C(C)(C)C)nc1 + hydrogen atom, [H] | 463.2 |
| C-H | CC(=O)c1[c]nc(C(C)(C)C)cc1 + hydrogen atom, [H] | 438.2 |
| C-H | [CH2]C(C)(C)c1ccc(C(C)=O)cn1 + hydrogen atom, [H] | 425.9 |
| C-C | acetyl radical, C[C]=O + CC(C)(C)c1cc[c]cn1 | 410.3 |
| C-C | CC(=O)c1cc[c]nc1 + tert-butyl radical, C[C](C)C | 401.7 |
| C-H | [CH2]C(=O)c1ccc(C(C)(C)C)nc1 + hydrogen atom, [H] | 401.5 |
| C-C | methyl radical, [CH3] + CC(C)(C)c1ccc([C]=O)cn1 | 354.9 |
| C-C | C[C](C)c1ccc(C(C)=O)cn1 + methyl radical, [CH3] | 313.2 |